Geometry and vibrations, computed (gas phase, Å, at the energy minimum)

**Cc1ncc(Oc2nnn[nH]2)c(NNC=O)c1Br, C8H8BrN7O2**

Harmonic vibrations (cm^-1): 25, 42, 62, 75, 84, 129, 144, 153, 163, 181, 221, 246, 264, 282, 311, 335, 386, 414, 449, 498, 518, 541, 577, 598, 654, 683, 715, 744, 767, 788, 803, 815, 857, 930, 945, 975, 996, 1034, 1056, 1062, 1065, 1080, 1086, 1128, 1174, 1257, 1262, 1277, 1285, 1323, 1375, 1406, 1412, 1433, 1479, 1481, 1491, 1500, 1508, 1543, 1604, 1616, 1639, 1753, 3041, 3048, 3112, 3164, 3186, 3525, 3540, 3645
Zero-point energy: 114.3 kcal/mol
Entropy at 298.15 K (vibrations below 60 cm^-1 counted as 60): 543.1 J/(mol K)
Rotational constants (GHz): 0.651, 0.218, 0.178

26
Cc1ncc(Oc2nnn[nH]2)c(NNC=O)c1Br C8H8BrN7O2
C 0.529 2.539 2.902
C 0.506 1.349 1.995
N -0.039 0.229 2.480
C -0.060 -0.866 1.721
C 0.433 -0.880 0.432
O 0.427 -2.024 -0.357
C -0.760 -2.662 -0.419
N -1.105 -3.737 0.235
N -2.369 -4.010 -0.194
N -2.768 -3.138 -1.061
N -1.756 -2.273 -1.221
C 0.994 0.269 -0.121
N 1.535 0.227 -1.422
N 0.989 1.146 -2.318
C -0.263 1.020 -2.799
O -1.011 0.098 -2.532
C 1.045 1.388 0.704
Br 1.895 2.963 0.103
H 0.024 3.390 2.446
H 0.033 2.275 3.830
H 1.553 2.847 3.114
H -0.498 -1.761 2.144
H -1.786 -1.467 -1.837
H 1.433 -0.704 -1.806
H 1.555 1.946 -2.540
H -0.535 1.836 -3.479

**Cc1ncc([N+](=O)[O-])cc1/C=N/OCO, C8H9N3O4**

Harmonic vibrations (cm^-1): 17, 43, 59, 93, 99, 114, 142, 175, 213, 242, 274, 311, 349, 366, 381, 430, 458, 505, 543, 557, 604, 650, 670, 741, 760, 808, 838, 949, 954, 962, 977, 986, 1015, 1052, 1064, 1082, 1116, 1123, 1185, 1262, 1275, 1288, 1301, 1372, 1388, 1408, 1412, 1440, 1457, 1475, 1496, 1499, 1516, 1582, 1620, 1651, 1660, 3045, 3060, 3110, 3158, 3164, 3167, 3220, 3235, 3833
Zero-point energy: 111.5 kcal/mol
Entropy at 298.15 K (vibrations below 60 cm^-1 counted as 60): 503.5 J/(mol K)
Rotational constants (GHz): 0.835, 0.332, 0.243

24
Cc1ncc([N+](=O)[O-])cc1/C=N/OCO C8H9N3O4
C 2.023 -1.004 2.087
C 1.623 -1.014 0.640
N 2.373 -1.778 -0.165
C 2.071 -1.838 -1.460
C 1.004 -1.129 -1.992
N 0.710 -1.227 -3.422
O -0.237 -0.585 -3.849
O 1.433 -1.946 -4.096
C 0.217 -0.332 -1.189
C 0.528 -0.268 0.167
C -0.264 0.556 1.082
N -1.258 1.227 0.639
O -1.861 1.949 1.657
C -2.992 2.612 1.111
O -4.033 1.743 0.821
H 1.216 -1.369 2.722
H 2.888 -1.646 2.213
H 2.278 0.002 2.420
H 2.687 -2.459 -2.092
H -0.611 0.223 -1.602
H -0.008 0.599 2.135
H -2.670 3.168 0.231
H -3.327 3.275 1.901
H -3.789 1.241 0.040

**Cc1ncc([N+](=O)[O-])cc1/C=N\OCO, C8H9N3O4**

Harmonic vibrations (cm^-1): 22, 42, 47, 90, 100, 117, 152, 176, 209, 258, 301, 308, 366, 396, 423, 442, 475, 517, 541, 595, 611, 652, 726, 745, 760, 824, 830, 907, 916, 964, 974, 983, 1014, 1045, 1063, 1088, 1115, 1127, 1179, 1262, 1275, 1289, 1306, 1371, 1387, 1410, 1412, 1438, 1443, 1476, 1494, 1499, 1516, 1581, 1625, 1647, 1669, 3043, 3062, 3110, 3164, 3168, 3191, 3220, 3265, 3829
Zero-point energy: 111.9 kcal/mol
Entropy at 298.15 K (vibrations below 60 cm^-1 counted as 60): 498.5 J/(mol K)
Rotational constants (GHz): 0.753, 0.415, 0.274

24
Cc1ncc([N+](=O)[O-])cc1/C=N\OCO C8H9N3O4
C 0.015 -2.089 -2.383
C 0.760 -1.170 -1.462
N 2.094 -1.265 -1.503
C 2.819 -0.476 -0.712
C 2.225 0.432 0.148
N 3.065 1.283 0.993
O 4.275 1.141 0.906
O 2.501 2.079 1.728
C 0.851 0.550 0.219
C 0.088 -0.271 -0.607
C -1.379 -0.204 -0.668
N -2.229 0.146 0.226
O -1.650 0.489 1.440
C -2.701 0.892 2.309
O -3.234 2.120 1.954
H 0.722 -2.774 -2.839
H -0.483 -1.528 -3.176
H -0.747 -2.657 -1.851
H 3.894 -0.565 -0.761
H 0.399 1.263 0.887
H -1.857 -0.498 -1.593
H -3.455 0.106 2.314
H -2.230 1.001 3.279
H -3.744 1.993 1.150

**Cc1ncc2c(C#C[C@@]3(O)O[C@]3([N+](=O)[O-])C(F)(F)F)snc2c1S, C12H6F3N3O4S2**

Harmonic vibrations (cm^-1): 8, 21, 25, 50, 63, 64, 71, 74, 99, 138, 161, 175, 190, 196, 214, 218, 240, 272, 276, 277, 321, 324, 343, 366, 381, 396, 411, 424, 498, 506, 515, 520, 537, 561, 564, 588, 594, 596, 624, 647, 711, 750, 763, 770, 785, 810, 829, 885, 925, 929, 947, 968, 1005, 1033, 1058, 1085, 1095, 1168, 1226, 1244, 1259, 1274, 1281, 1304, 1337, 1374, 1383, 1408, 1429, 1448, 1480, 1492, 1508, 1522, 1536, 1618, 1641, 2296, 2694, 3032, 3091, 3159, 3168, 3819
Zero-point energy: 110.2 kcal/mol
Entropy at 298.15 K (vibrations below 60 cm^-1 counted as 60): 662.6 J/(mol K)
Rotational constants (GHz): 0.514, 0.087, 0.078

30
Cc1ncc2c(C#C[C@@]3(O)O[C@]3([N+](=O)[O-])C(F)(F)F)snc2c1S C12H6F3N3O4S2
C -3.763 2.998 -2.273
C -3.061 1.863 -1.597
N -1.690 1.940 -1.557
C -0.994 0.992 -0.987
C -1.626 -0.136 -0.402
C -1.091 -1.254 0.242
C 0.268 -1.543 0.470
C 1.448 -1.750 0.633
C 2.865 -1.916 0.835
O 3.288 -3.107 1.331
O 3.689 -1.299 -0.179
C 3.713 -0.749 1.088
N 3.027 0.579 1.229
O 2.596 1.097 0.221
O 2.941 0.991 2.371
C 5.026 -0.809 1.875
F 5.801 -1.762 1.389
F 4.810 -1.049 3.158
F 5.670 0.351 1.758
S -2.383 -2.246 0.724
N -3.579 -1.316 0.144
C -3.045 -0.228 -0.429
C -3.778 0.818 -1.052
S -5.526 0.786 -1.129
H -4.376 2.637 -3.102
H -3.030 3.703 -2.652
H -4.430 3.512 -1.579
H 0.085 1.094 -0.970
H 2.784 -3.815 0.920
H -5.638 -0.382 -0.482